**Geometry and vibrations, calculated (gas phase, Å, at the energy minimum)**

C#CCCOC(=O)OCOC(C)=O, C8H10O5:

Frequencies (harmonic, cm-1): 24, 42, 50, 58, 70, 85, 100, 139, 171, 208, 306, 318, 342, 366, 429, 463, 524, 595, 632, 649, 662, 678, 706, 790, 809, 849, 936, 971, 1009, 1018, 1073, 1075, 1088, 1103, 1155, 1199, 1246, 1268, 1308, 1326, 1346, 1356, 1410, 1430, 1463, 1480, 1486, 1489, 1496, 1505, 1813, 1827, 2180, 3060, 3068, 3098, 3108, 3131, 3143, 3163, 3185, 3207, 3464
Zero-point energy: 465.1 kJ/mol
Entropy at 298.15 K (vibrations below 60 cm^-1 counted as 60): 506.8 J/(mol K)
Rotational constants (GHz): 1.741, 0.312, 0.291

23
C8H10O5
O 0.3840 -1.6769 0.6079
H 1.7963 -2.0906 -4.1900
C 1.9556 -1.4129 -3.3597
H -2.5151 1.4777 0.0224
C -1.8565 1.8670 0.7988
C 1.6974 -2.1304 -2.0726
O -1.2099 -0.4174 1.3226
H -0.8878 2.0794 0.3478
H -0.9932 1.1597 2.6492
C 1.7404 -1.8688 0.2584
H -3.2914 4.9625 2.2954
H 2.3867 -1.3419 0.9494
H 2.9723 -1.0276 -3.3690
O 1.2894 -3.2510 -1.9532
C -2.8843 4.0819 1.8649
C -1.6848 0.8154 1.8850
O 0.8929 0.4099 1.3346
O 1.9977 -1.3232 -1.0140
H -2.6398 0.5645 2.3354
C 0.1009 -0.4640 1.1097
H 1.8885 -2.9415 0.2520
H 1.2805 -0.5628 -3.4361
C -2.4197 3.0910 1.3612

C=C[C@H]1CC[C@H](OC(F)(F)F)S1, C7H9F3OS:

Frequencies (harmonic, cm-1): 28, 43, 62, 92, 151, 184, 232, 305, 313, 358, 384, 446, 469, 536, 569, 620, 640, 667, 682, 750, 794, 848, 878, 916, 940, 955, 983, 1011, 1027, 1043, 1080, 1141, 1171, 1180, 1206, 1237, 1266, 1293, 1309, 1321, 1329, 1347, 1370, 1399, 1463, 1485, 1496, 1688, 3062, 3063, 3091, 3114, 3124, 3126, 3144, 3155, 3241
Zero-point energy: 411.6 kJ/mol
Entropy at 298.15 K (vibrations below 60 cm^-1 counted as 60): 451.0 J/(mol K)
Rotational constants (GHz): 2.256, 0.395, 0.374

21
C7H9F3OS
H 0.0512 -1.8087 0.0553
H -0.7545 -1.4272 -1.4722
C -1.2959 -0.1624 0.1851
C -3.3003 0.2842 -0.9659
H 3.6559 1.4394 1.4159
O -2.0427 0.6738 -0.7373
F -4.0563 0.3054 0.1386
C 0.8567 -0.0521 -0.9199
H 1.6351 1.6623 0.1689
F -3.3761 -0.9672 -1.4468
F -3.8379 1.1007 -1.8525
C 2.2240 -0.0916 1.2102
H -1.9972 -0.7533 0.7682
S -0.3373 0.8757 1.2960
H 0.5169 0.6809 -1.6512
H 1.9535 -1.1111 1.4639
C -0.2900 -0.9962 -0.5875
C 3.3745 0.4198 1.6448
C 1.2440 0.6680 0.3772
H 1.7173 -0.5766 -1.3332
H 4.0590 -0.1640 2.2423

C=C/C=C/N(C)CS, C6H11NS:

Frequencies (harmonic, cm-1): 52, 108, 142, 159, 171, 223, 247, 300, 339, 377, 462, 511, 571, 659, 668, 790, 844, 882, 895, 947, 966, 1023, 1030, 1096, 1150, 1184, 1216, 1256, 1313, 1320, 1325, 1360, 1409, 1454, 1465, 1479, 1496, 1520, 1654, 1700, 2702, 3009, 3077, 3097, 3136, 3141, 3142, 3150, 3151, 3182, 3245
Zero-point energy: 417.5 kJ/mol
Entropy at 298.15 K (vibrations below 60 cm^-1 counted as 60): 406.5 J/(mol K)
Rotational constants (GHz): 3.349, 0.734, 0.671

19
C6H11NS
H -1.3230 -1.0474 0.2229
C 0.5743 -0.1099 0.2151
H -1.2340 2.4043 1.4095
C 0.2142 -2.4404 -0.4198
H 1.2799 -2.5269 -0.6061
H 2.0927 1.9412 0.2465
C -0.5685 -3.5101 -0.6155
S 0.6212 2.8543 -1.4380
H -1.6347 -3.4621 -0.4373
H 1.6294 -0.2306 -0.0070
C -1.1465 1.4227 0.9492
H -1.5592 0.6809 1.6297
N 0.2529 1.1367 0.7218
H 0.9143 3.0920 0.8885
H 0.9915 1.7474 -2.0921
H -0.1608 -4.4493 -0.9560
C 1.0448 2.2286 0.2398
C -0.2631 -1.1483 0.0285
H -1.7256 1.4170 0.0204

CCO[C@]1(C#N)CCCC[C@H]2[C@@H]1SC[C@H]2F, C12H18FNOS:

Frequencies (harmonic, cm-1): 53, 77, 91, 103, 122, 140, 159, 162, 195, 216, 233, 263, 266, 283, 301, 346, 379, 402, 422, 450, 454, 507, 576, 592, 626, 683, 698, 771, 784, 792, 823, 835, 888, 905, 918, 946, 971, 987, 1025, 1043, 1051, 1079, 1088, 1106, 1127, 1137, 1146, 1152, 1187, 1192, 1195, 1215, 1244, 1252, 1272, 1284, 1299, 1314, 1326, 1352, 1362, 1378, 1389, 1393, 1400, 1405, 1409, 1425, 1439, 1489, 1493, 1496, 1504, 1509, 1510, 1515, 1530, 2276, 3013, 3036, 3040, 3043, 3048, 3052, 3053, 3060, 3066, 3066, 3078, 3080, 3093, 3100, 3116, 3133, 3140, 3143
Zero-point energy: 758.3 kJ/mol
Entropy at 298.15 K (vibrations below 60 cm^-1 counted as 60): 523.0 J/(mol K)
Rotational constants (GHz): 0.658, 0.409, 0.315

34
C12H18FNOS
C 2.0479 -0.1588 1.8424
H 2.3034 1.1115 0.1047
H -0.9644 1.6278 1.9621
H -0.5430 -1.1684 -1.1440
O -2.0652 0.5275 0.2420
C -0.7819 0.0393 0.5905
C -0.1472 1.1588 1.4156
H 2.3644 1.3710 -2.1811
C -4.2878 0.2584 -0.5027
H 1.3989 1.6799 2.7569
H 0.2186 1.8958 0.7012
H 3.3862 -0.2621 0.1626
N -1.0527 -2.1602 2.0319
H -4.9656 -0.3511 -1.0983
C 1.9299 -0.7253 -2.0057
H 2.9524 0.0005 2.4297
H 0.4978 0.2740 3.2685
H 1.4055 -1.4808 -2.5934
C 0.0013 -0.3436 -0.6807
C 1.4630 -0.7798 -0.5534
C -2.9031 -0.3394 -0.5233
H -2.9041 -1.3394 -0.0801
H 1.5918 0.6859 -3.6242
H -4.2701 1.2642 -0.9174
H 1.7723 -1.2044 1.9939
C 1.6212 0.6613 -2.5387
C 0.9484 0.7530 2.3983
F 3.2838 -0.9949 -2.1202
C -0.9346 -1.1902 1.4125
H -4.6650 0.3080 0.5163
S -0.0226 1.0562 -1.8703
H 1.4911 -1.8169 -0.2083
C 2.3618 0.0509 0.3619
H -2.5322 -0.4085 -1.5491